**Conformers, computed (isolated molecules, atoms numbered as in the SMILES, hydrogens last, ±0.4 kJ/mol)**

COc1ccc([C@@H]2CCC=C[C@@H]2C2CCC2)cc1:

| conformer | shape | relative energy (kJ/mol) |
| --- | --- | --- |
| 1 | C1-O2-C3-C4 -1°; C5-C6-C7-C8 -159°; C11-C12-C13-C14 52° | 0.00 |
| 2 | C1-O2-C3-C4 -180°; C5-C6-C7-C8 80°; C11-C12-C13-C14 174° | 1.67 |
| 3 | C1-O2-C3-C4 1°; C5-C6-C7-C8 81°; C11-C12-C13-C14 175° | 1.77 |
| 4 | C1-O2-C3-C4 0°; C5-C6-C7-C8 26°; C11-C12-C13-C14 -53° | 3.07 |
| 5 | C1-O2-C3-C4 -1°; C5-C6-C7-C8 -157°; C11-C12-C13-C14 -53° | 3.47 |

COc1ccc([C@@H]2CCC=C[C@@H]2CC(=O)O)cc1:

| conformer | shape | relative energy (kJ/mol) |
| --- | --- | --- |
| 1 | C1-O2-C3-C4 179°; C5-C6-C7-C8 -162°; C11-C12-C13-C14 65°; C12-C13-C14-O15 18°; C13-C14-O16-H34 -178° | 0.00 |
| 2 | C1-O2-C3-C4 -180°; C5-C6-C7-C8 26°; C11-C12-C13-C14 152°; C12-C13-C14-O15 -35°; C13-C14-O16-H34 179° | 1.49 |
| 3 | C1-O2-C3-C4 1°; C5-C6-C7-C8 -104°; C11-C12-C13-C14 174°; C12-C13-C14-O15 -16°; C13-C14-O16-H34 178° | 1.70 |
| 4 | C1-O2-C3-C4 0°; C5-C6-C7-C8 74°; C11-C12-C13-C14 174°; C12-C13-C14-O15 -17°; C13-C14-O16-H34 178° | 2.05 |
| 5 | C1-O2-C3-C4 180°; C5-C6-C7-C8 -162°; C11-C12-C13-C14 54°; C12-C13-C14-O15 -129°; C13-C14-O16-H34 179° | 3.39 |